Conformers (computed, gas phase, atoms numbered as in the SMILES, hydrogens last, from a machine-learned potential, ±0.4 kJ/mol)

O=C(C[C@@H]1CCCC[C@H]1Cl)[C@@H]1CCCO1

| conformer | shape | relative energy (kJ/mol) |
| --- | --- | --- |
| 1 | O1-C2-C3-C4 18°; C2-C3-C4-C5 -136°; O1-C2-C11-C12 -86°; C3 on C4 equatorial; Cl10 on C9 equatorial | 0.00 |
| 2 | O1-C2-C3-C4 -20°; C2-C3-C4-C5 -68°; O1-C2-C11-C12 91°; C3 on C4 equatorial; Cl10 on C9 equatorial | 1.79 |
| 3 | O1-C2-C3-C4 -21°; C2-C3-C4-C5 -68°; O1-C2-C11-C12 99°; C3 on C4 equatorial; Cl10 on C9 equatorial | 2.66 |
| 4 | O1-C2-C3-C4 99°; C2-C3-C4-C5 -58°; O1-C2-C11-C12 -39°; C3 on C4 equatorial; Cl10 on C9 equatorial | 4.64 |
| 5 | O1-C2-C3-C4 52°; C2-C3-C4-C5 54°; O1-C2-C11-C12 108°; C3 on C4 equatorial; Cl10 on C9 equatorial | 8.84 |

C=CN(C)C[Si](C)(C)C

| conformer | shape | relative energy (kJ/mol) |
| --- | --- | --- |
| 1 | C1-C2-N3-C4 -158°; C2-N3-C5-Si6 101°; N3-C5-Si6-C7 59° | 0.00 |
| 2 | C1-C2-N3-C4 -10°; C2-N3-C5-Si6 -130°; N3-C5-Si6-C7 -56° | 1.74 |
| 3 | C1-C2-N3-C4 8°; C2-N3-C5-Si6 100°; N3-C5-Si6-C7 -61° | 3.18 |

COC(=O)[C@@H]1C=CCC[C@@H]1C(C)C

| conformer | shape | relative energy (kJ/mol) |
| --- | --- | --- |
| 1 | C1-O2-C3-O4 -2°; O2-C3-C5-C6 -81°; C9-C10-C11-C12 68° | 0.00 |
| 2 | C1-O2-C3-O4 -1°; O2-C3-C5-C6 66°; C9-C10-C11-C12 178° | 3.79 |
| 3 | C1-O2-C3-O4 1°; O2-C3-C5-C6 -136°; C9-C10-C11-C12 82° | 6.18 |

COC(=O)[C@@H]1C=CCC[C@H]1C(C)C

| conformer | shape | relative energy (kJ/mol) |
| --- | --- | --- |
| 1 | C1-O2-C3-O4 -2°; O2-C3-C5-C6 -76°; C9-C10-C11-C12 49° | 0.00 |
| 2 | C1-O2-C3-O4 -1°; O2-C3-C5-C6 -59°; C9-C10-C11-C12 -172° | 2.62 |
| 3 | C1-O2-C3-O4 0°; O2-C3-C5-C6 70°; C9-C10-C11-C12 51° | 2.95 |
| 4 | C1-O2-C3-O4 2°; O2-C3-C5-C6 -160°; C9-C10-C11-C12 -172° | 6.28 |
| 5 | C1-O2-C3-O4 0°; O2-C3-C5-C6 87°; C9-C10-C11-C12 176° | 6.42 |

C=C[C@@H]1CC[C@@H](/N=N/c2cnc3nn[nH]c3c2)CC[C@H]1CCO

| conformer | shape | relative energy (kJ/mol) |
| --- | --- | --- |
| 1 | C1-C2-C3-C4 133°; C5-C6-N7-N8 -129°; N7-N8-C9-C10 9°; C19-C20-C21-C22 -50°; C20-C21-C22-O23 -56° | 0.00 |
| 2 | C1-C2-C3-C4 115°; C5-C6-N7-N8 108°; N7-N8-C9-C10 169°; C19-C20-C21-C22 -78°; C20-C21-C22-O23 -65° | 0.03 |
| 3 | C1-C2-C3-C4 -105°; C5-C6-N7-N8 -125°; N7-N8-C9-C10 17°; C19-C20-C21-C22 73°; C20-C21-C22-O23 -57° | 3.03 |
| 4 | C1-C2-C3-C4 -14°; C5-C6-N7-N8 -128°; N7-N8-C9-C10 -170°; C19-C20-C21-C22 -148°; C20-C21-C22-O23 -178° | 7.53 |
| 5 | C1-C2-C3-C4 -121°; C5-C6-N7-N8 -117°; N7-N8-C9-C10 180°; C19-C20-C21-C22 -58°; C20-C21-C22-O23 79° | 7.82 |

C[C@@H]1CN[C@@H](/C=N\O)C[C@H]1/N=C\[C@@H]1CC[C@@H]2[C@@H](COC[C@@H]2NO)C1

| conformer | shape | relative energy (kJ/mol) |
| --- | --- | --- |
| 1 | N4-C5-C6-N7 -106°; C6-N7-O8-H34 -180°; C9-C10-N11-C12 -90°; N11-C12-C13-C14 -107°; C20-C21-N22-O23 168°; C1 on C2 equatorial; C6 on C5 equatorial; N11 on C10 equatorial; C12 on C13 equatorial; C21 on C16 equatorial; C18 on C17 axial; C15 on C16 axial; C24 on C17 equatorial; N22 on C21 equatorial | 0.00 |
| 2 | N4-C5-C6-N7 -72°; C6-N7-O8-H34 -178°; C9-C10-N11-C12 66°; N11-C12-C13-C14 -121°; C20-C21-N22-O23 60°; C1 on C2 equatorial; C6 on C5 equatorial; N11 on C10 equatorial; C12 on C13 equatorial; C21 on C16 equatorial; C18 on C17 axial; C15 on C16 axial; C24 on C17 equatorial; N22 on C21 equatorial | 12.94 |